Isomers (calculated, gas phase, 298.15 K)

C11H18BFN2O6S (±0.3 kcal/mol)

isomer,relative enthalpy (kcal/mol)
C=C(B(O)O)[C@H](C)[C@H](CCO)Oc1n[nH]c(S(C)(=O)=O)c1F,0.0
C=C(B(O)O)[C@H](C)[C@@H](CCO)Oc1n[nH]c(S(C)(=O)=O)c1F,0.6

C10H13NO2 (±0.6 kcal/mol)

isomer,relative enthalpy (kcal/mol)
O=C(CCO)NCc1ccccc1,5.5
COc1ccc(/C=C\OCN)cc1,42.8
COC(=O)CCc1ccc(N)cc1,4.7
CCOC(=O)NCc1ccccc1,0.0
COc1ccc(C/C(O)=C/N)cc1,33.5

C7H10Si (±0.18 kcal/mol)

isomer,relative enthalpy (kcal/mol)
C=C([SiH3])/C=C\C#CC,3.2
C=C([SiH3])/C=C/C#CC,0.0

C13H19NO4 (±0.3 kcal/mol)

isomer,relative enthalpy (kcal/mol)
CC(C)(C)C[C@H](O)[C@@H](O)c1ccc([N+](=O)[O-])cc1,0.0
CC(C)(C)C[C@H](O)[C@H](O)c1ccc([N+](=O)[O-])cc1,0.6